Distorted molecules: calculated positions (Å) and forces (eV/Å, ±0.009); atoms in the order of the SMILES, hydrogens last

CP(C)[C@@H](O)/C=C\C(=O)c1ccc(N)cc1:

Energy above the relaxed shape: 0.611 eV

atom x y z Fx Fy Fz
C1 -2.652 0.759 1.745 -0.011 0.006 0.017
P2 -3.853 0.730 0.359 0.030 0.125 -0.089
C3 -4.513 2.435 0.497 -0.050 0.013 0.035
C4 -2.650 1.043 -1.060 -0.702 -1.210 -0.254
O5 -1.873 2.178 -0.812 0.129 -0.543 -0.112
C6 -2.046 -0.347 -1.340 7.509 6.635 2.145
C7 -0.676 -0.649 -1.248 -2.701 -0.543 -0.378
C8 0.542 0.163 -1.029 -0.323 0.177 -0.035
O9 0.596 1.361 -1.301 0.030 -0.012 0.000
C10 1.747 -0.529 -0.521 -0.052 -0.043 -0.013
C11 2.976 0.137 -0.581 -0.019 0.058 -0.035
C12 4.129 -0.452 -0.105 0.008 -0.040 0.028
C13 4.088 -1.733 0.463 -0.042 0.013 -0.017
N14 5.232 -2.304 0.990 0.003 0.003 0.007
C15 2.860 -2.397 0.541 0.028 -0.005 0.008
C16 1.709 -1.803 0.050 0.006 -0.014 0.022
H17 -2.065 -0.158 1.747 0.012 -0.015 -0.002
H18 -3.203 0.811 2.683 0.005 -0.004 -0.004
H19 -1.986 1.617 1.664 -0.001 0.000 0.000
H20 -3.709 3.168 0.540 -0.002 -0.017 -0.002
H21 -5.122 2.503 1.397 -0.010 0.019 0.009
H22 -5.153 2.649 -0.360 0.017 -0.009 0.015
H23 -3.315 1.209 -1.922 -0.061 0.143 0.031
H24 -0.968 2.023 -1.136 0.069 0.007 -0.022
H25 -2.674 -1.037 -1.544 -4.136 -4.639 -1.368
H26 -0.493 -1.700 -1.424 0.251 -0.092 0.025
H27 3.003 1.128 -1.013 0.000 -0.025 0.012
H28 5.073 0.074 -0.161 0.006 0.009 -0.006
H29 5.220 -3.304 1.087 0.003 -0.007 -0.001
H30 6.103 -1.953 0.632 0.006 0.003 -0.002
H31 2.813 -3.380 0.992 -0.004 0.011 -0.002
H32 0.773 -2.334 0.139 0.002 -0.002 -0.010

CC(=O)O/C=N\OC(=O)CCF:

Energy above the relaxed shape: 0.237 eV

atom x y z Fx Fy Fz
C1 0.617 2.469 -3.518 0.000 0.028 0.002
C2 1.427 1.490 -2.737 -0.020 0.001 -0.010
O3 2.551 1.144 -2.946 0.027 -0.006 -0.005
O4 0.675 1.006 -1.681 0.006 -0.019 0.025
C5 1.283 0.102 -0.875 -0.024 0.048 -0.036
N6 0.717 -0.426 0.132 -0.032 -0.022 0.014
O7 -0.595 0.061 0.272 0.019 0.175 -0.039
C8 -1.256 -0.479 1.344 0.324 -0.794 -0.274
O9 -2.381 -0.115 1.529 0.213 -0.019 0.193
C10 -0.502 -1.543 2.150 -1.710 4.416 3.339
C11 -1.432 -1.949 3.316 0.481 -0.480 -0.776
F12 -0.727 -2.858 4.092 -0.048 -0.048 0.145
H13 0.330 3.294 -2.870 -0.001 -0.016 -0.013
H14 -0.296 1.989 -3.865 0.007 0.003 0.006
H15 1.200 2.831 -4.356 -0.005 -0.006 0.006
H16 2.298 -0.178 -1.106 0.014 -0.009 -0.002
H17 0.375 -1.021 2.601 -0.414 -0.589 -0.490
H18 -0.199 -2.313 1.585 1.060 -2.763 -1.981
H19 -2.317 -2.449 2.930 -0.066 -0.018 0.080
H20 -1.741 -1.126 3.955 0.168 0.116 -0.183

O=C[C@@H](/C=C\F)C(F)F:

Energy above the relaxed shape: 2.805 eV

atom x y z Fx Fy Fz
O1 -1.925 -1.213 -1.296 -0.805 -1.459 -3.923
C2 -1.408 -0.903 -0.303 0.848 3.251 2.135
C3 -0.166 0.122 -0.237 -6.474 2.679 5.375
C4 0.652 -0.215 0.934 4.461 -4.311 -2.137
C5 0.691 0.209 2.180 -5.238 3.077 -5.865
F6 -0.229 1.216 2.392 0.843 -0.353 1.215
C7 0.285 0.358 -1.515 5.306 1.123 -6.078
F8 1.113 -0.758 -1.819 -1.084 0.648 -0.513
F9 1.243 1.404 -1.495 -0.794 -0.442 0.281
H10 -2.024 -1.031 0.565 0.515 -0.318 1.703
H11 -0.672 1.277 0.084 0.757 -3.276 -0.849
H12 1.427 -1.129 0.629 -1.872 2.429 1.222
H13 1.252 -0.106 2.892 3.237 -1.605 4.747
H14 -0.299 0.683 -2.495 0.303 -1.443 2.686

C#CCC(=O)CCC(=O)C(=O)OC:

Energy above the relaxed shape: 2.240 eV

atom x y z Fx Fy Fz
C1 2.536 -3.963 1.668 -16.533 7.610 -1.107
C2 1.366 -3.418 1.676 9.034 -4.189 0.071
C3 0.142 -2.813 1.617 -5.730 2.387 1.470
C4 -0.153 -1.840 0.415 2.405 -2.232 0.503
O5 -1.205 -1.870 -0.142 -0.742 0.668 -0.304
C6 1.120 -1.121 -0.068 -2.324 3.315 2.138
C7 0.649 0.061 -0.950 1.190 0.456 0.230
C8 -0.138 1.061 -0.155 -1.882 0.444 2.974
O9 -0.394 1.007 1.070 1.031 -0.250 -2.902
C10 -0.731 2.256 -0.959 3.710 -3.160 -1.605
O11 -0.331 2.414 -2.082 0.092 0.178 -1.339
O12 -1.496 3.000 -0.340 -3.685 2.985 2.148
C13 -2.079 4.108 -1.110 0.833 0.334 1.426
H14 3.342 -4.329 1.768 10.384 -4.759 1.174
H15 -0.762 -3.523 1.736 1.474 0.789 -0.573
H16 -0.074 -2.112 2.524 0.777 -0.972 -1.144
H17 1.738 -1.762 -0.585 1.270 -1.562 -1.046
H18 1.673 -0.722 0.868 -0.807 -0.683 -1.566
H19 1.535 0.648 -1.301 -0.652 -0.552 -0.088
H20 0.048 -0.219 -1.833 0.418 -0.010 0.433
H21 -2.710 4.640 -0.395 0.028 -0.331 -0.245
H22 -1.273 4.760 -1.417 0.150 0.045 -0.128
H23 -2.602 3.766 -1.968 -0.442 -0.511 -0.518